**Computed conformers (gas phase, atoms numbered as in the SMILES, hydrogens last, machine-learned potential, ±0.4 kJ/mol)**

**CC(=O)Oc1cocc1Br**

conformer: shape, ΔE (kJ/mol)
1: C1-C2-O4-C5 180°; C2-O4-C5-C6 1°, 0.0
2: C1-C2-O4-C5 -175°; C2-O4-C5-C6 -111°, 6.1
3: C1-C2-O4-C5 5°; C2-O4-C5-C6 -106°, 22.1

**C=C[C@]1([C@H](S)OCC)CCC[C@@](N)(CO)[C@H]1CCO**

1: C1-C2-C3-C4 97°; C2-C3-C4-S5 55°; C3-C4-S5-H24 145°; C3-C4-O6-C7 -168°; C4-O6-C7-C8 176°; C2 on C3 axial; C4 on C3 equatorial; N13 on C12 axial; C14 on C12 equatorial; C17 on C16 axial; hydrogen bond O15-H···N13 2.08 Å, 0.0
2: C1-C2-C3-C4 97°; C2-C3-C4-S5 -159°; C3-C4-S5-H24 -91°; C3-C4-O6-C7 -151°; C4-O6-C7-C8 -176°; C2 on C3 axial; C4 on C3 equatorial; N13 on C12 axial; C14 on C12 equatorial; C17 on C16 axial; hydrogen bond O15-H···N13 2.16 Å, 5.2
3: C1-C2-C3-C4 97°; C2-C3-C4-S5 54°; C3-C4-S5-H24 142°; C3-C4-O6-C7 -167°; C4-O6-C7-C8 176°; C2 on C3 axial; C4 on C3 equatorial; N13 on C12 axial; C14 on C12 equatorial; C17 on C16 axial, 18.0
4: C1-C2-C3-C4 80°; C2-C3-C4-S5 59°; C3-C4-S5-H24 -67°; C3-C4-O6-C7 -158°; C4-O6-C7-C8 -177°; hydrogen bond O15-H···N13 2.22 Å, 19.8
5: C1-C2-C3-C4 122°; C2-C3-C4-S5 -73°; C3-C4-S5-H24 149°; C3-C4-O6-C7 -176°; C4-O6-C7-C8 63°; hydrogen bond O15-H···N13 2.09 Å, 23.3

**NCc1cc(C(F)(F)F)on1**

1: H12-N1-C2-C3 173°; N1-C2-C3-C4 -47°; C4-C5-C6-F7 116°, 0.0
2: H12-N1-C2-C3 58°; N1-C2-C3-C4 69°; C4-C5-C6-F7 -116°, 2.9

**ON[C@H]1C[C@H]2CCCC[C@H]2CN1**

1: H13-O1-N2-C3 -123°; O1-N2-C3-C4 -178°, 0.0
2: H13-O1-N2-C3 124°; O1-N2-C3-C4 58°, 6.1
3: H13-O1-N2-C3 124°; O1-N2-C3-C4 57°, 6.7
4: H13-O1-N2-C3 127°; O1-N2-C3-C4 171°, 7.3
5: H13-O1-N2-C3 125°; O1-N2-C3-C4 58°, 8.1

**ON[C@H]1C[C@H]2CCCC[C@@H]2CN1**

1: H13-O1-N2-C3 -125°; O1-N2-C3-C4 -179°; N2 on C3 equatorial; C6 on C5 equatorial; C9 on C10 equatorial; C4 on C5 equatorial; C11 on C10 equatorial, 0.0
2: H13-O1-N2-C3 125°; O1-N2-C3-C4 58°; N2 on C3 equatorial; C6 on C5 equatorial; C9 on C10 equatorial; C4 on C5 equatorial; C11 on C10 equatorial, 7.6
3: H13-O1-N2-C3 -102°; O1-N2-C3-C4 -45°; N2 on C3 equatorial; C6 on C5 equatorial; C9 on C10 equatorial; C4 on C5 equatorial; C11 on C10 equatorial, 11.5
4: H13-O1-N2-C3 -37°; O1-N2-C3-C4 -69°; N2 on C3 equatorial; C6 on C5 equatorial; C9 on C10 equatorial; C4 on C5 equatorial; C11 on C10 equatorial; hydrogen bond O1-H···N12 2.12 Å, 11.9

**ON[C@H]1C[C@@H]2CCCC[C@H]2CN1**

1: H13-O1-N2-C3 -127°; O1-N2-C3-C4 73°; N2 on C3 axial; C6 on C5 equatorial; C9 on C10 equatorial; C4 on C5 equatorial; C11 on C10 equatorial, 0.0
2: H13-O1-N2-C3 -125°; O1-N2-C3-C4 175°; N2 on C3 axial; C6 on C5 equatorial; C9 on C10 equatorial; C4 on C5 equatorial; C11 on C10 equatorial, 13.0
3: H13-O1-N2-C3 -124°; O1-N2-C3-C4 -178°, 14.5